# Bonds broken and formed (computed, gas phase, 298.15 K, bond dissociation enthalpies in kJ/mol, machine-learned potential, ±2 kJ/mol)

N#Cc1ccc(COB(O)O)cc1 + ammonia (N) -> N#CN + OB(O)OCc1ccccc1
Broken: C-C in N#Cc1ccc(COB(O)O)cc1 560.1, N-H in ammonia (N) 448.6
Formed: C-N in N#CN 489.3, C-H in OB(O)OCc1ccccc1 470.6
ΔH = 1008.7 - 959.9 = 48.8 kJ/mol